Vibrations of CC[C@@H]1C(=O)N[C@H]1C(N)=O, C6H10N2O2, calculated (isolated molecules, harmonic)

Frequencies (harmonic, cm-1): 56, 74, 101, 124, 184, 222, 271, 288, 304, 352, 444, 498, 523, 586, 621, 698, 730, 764, 800, 867, 925, 961, 991, 1032, 1086, 1091, 1117, 1144, 1180, 1215, 1248, 1287, 1324, 1352, 1364, 1394, 1405, 1427, 1496, 1508, 1514, 1610, 1770, 1862, 3034, 3040, 3074, 3086, 3095, 3117, 3124, 3595, 3603, 3744
Zero-point energy: 103.4 kcal/mol
Entropy at 298.15 K (vibrations below 60 cm^-1 counted as 60): 420.6 J/(mol K)
Rotational constants (GHz): 1.595, 1.207, 0.748